Distorted molecules: computed positions (Å), relaxed positions (Å), forces (eV/Å, ±0.009) and work on the way back, half of force times distance (eV); atoms in the order of the SMILES, hydrogens last

# Fc1ccc([C@H]2CCC=C[C@H]2S)cc1

atom x y z x0 y0 z0 Fx Fy Fz work
F1 2.431 2.670 3.542 2.439 2.707 3.532 0.010 0.008 -0.242 0.001
C2 1.710 2.019 2.600 1.710 2.037 2.623 -0.457 0.269 1.828 0.023
C3 2.088 2.078 1.304 2.099 2.070 1.298 1.345 0.363 -1.173 0.009
C4 1.344 1.359 0.380 1.339 1.374 0.362 0.014 0.423 -0.859 0.011
C5 0.205 0.663 0.750 0.203 0.659 0.743 0.024 -0.567 -0.363 0.002
C6 -0.573 -0.141 -0.262 -0.617 -0.140 -0.237 -2.693 -0.071 2.575 0.091
C7 -0.510 0.305 -1.642 -0.533 0.329 -1.685 -1.257 2.212 -2.213 0.089
C8 -1.556 -0.396 -2.519 -1.600 -0.368 -2.520 -0.842 0.643 0.230 0.027
C9 -1.646 -1.843 -2.225 -1.663 -1.839 -2.234 -1.096 -0.122 -1.587 0.016
C10 -1.108 -2.398 -1.176 -1.070 -2.416 -1.186 1.343 -0.898 1.308 0.027
C11 -0.292 -1.622 -0.181 -0.294 -1.643 -0.161 -0.454 -0.970 1.807 0.029
S12 1.437 -2.034 -0.420 1.471 -2.045 -0.435 0.747 -0.509 -0.682 0.021
C13 -0.164 0.625 2.090 -0.155 0.657 2.093 1.445 1.416 0.206 0.029
C14 0.577 1.348 3.037 0.592 1.342 3.044 -0.137 -0.614 -0.787 -0.002
H15 2.993 2.645 1.006 2.977 2.627 1.010 -0.778 -0.464 0.273 0.011
H16 1.630 1.406 -0.674 1.644 1.388 -0.674 -0.069 -0.109 0.426 0.000
H17 -1.696 -0.077 0.092 -1.665 -0.059 0.077 1.736 0.032 -0.649 0.032
H18 0.437 0.071 -2.063 0.455 0.085 -2.082 1.078 0.120 -0.321 0.014
H19 -0.719 1.429 -1.720 -0.652 1.411 -1.738 0.616 -1.427 0.102 0.033
H20 -2.542 0.053 -2.302 -2.581 0.076 -2.322 0.167 -0.105 -0.037 -0.004
H21 -1.426 -0.223 -3.591 -1.409 -0.213 -3.583 0.343 0.006 0.161 0.004
H22 -2.227 -2.491 -2.895 -2.229 -2.458 -2.920 0.236 0.413 0.136 0.005
H23 -1.136 -3.474 -1.053 -1.129 -3.488 -1.048 -0.120 0.047 0.162 0.000
H24 -0.538 -2.001 0.860 -0.541 -2.016 0.833 0.114 0.475 -1.123 0.011
H25 1.957 -1.548 0.705 1.931 -1.539 0.716 -0.139 0.139 0.242 0.004
H26 -1.015 0.108 2.406 -1.038 0.116 2.407 -1.198 -0.758 0.328 0.011
H27 0.298 1.357 4.072 0.317 1.347 4.088 0.023 0.047 0.253 0.002

Sum of the work: 0.497 eV. Energy above the relaxed shape: 0.495 eV

# C=C[C@H](SC)S/C=C\c1ccncc1

atom x y z x0 y0 z0 Fx Fy Fz work
C1 -1.889 1.055 3.249 -1.889 1.055 3.249 0.024 -0.107 0.031 0.000
C2 -0.667 0.601 2.972 -0.667 0.601 2.972 0.072 -0.491 0.138 0.000
C3 0.390 1.332 2.205 0.390 1.332 2.205 -0.577 -0.374 0.351 0.000
S4 -0.231 2.984 1.936 -0.079 3.041 1.861 2.877 1.158 -1.477 0.307
C5 1.448 3.612 1.104 1.448 3.612 1.104 -1.527 -0.032 0.549 0.000
S6 0.865 0.355 0.728 0.865 0.355 0.728 -0.059 0.111 -0.010 0.000
C7 -0.646 0.386 -0.136 -0.646 0.386 -0.136 0.011 -0.055 -0.030 0.000
C8 -1.017 -0.383 -1.174 -1.017 -0.383 -1.174 0.000 0.008 0.022 0.000
C9 -0.289 -1.462 -1.835 -0.289 -1.462 -1.835 0.005 0.016 0.010 0.000
C10 -1.002 -2.356 -2.642 -1.002 -2.356 -2.642 0.017 -0.014 -0.001 0.000
C11 -0.340 -3.404 -3.261 -0.340 -3.404 -3.261 0.022 -0.001 -0.013 0.000
N12 0.974 -3.625 -3.149 0.974 -3.625 -3.149 -0.034 0.002 0.003 0.000
C13 1.655 -2.761 -2.394 1.655 -2.761 -2.394 0.039 -0.004 -0.001 0.000
C14 1.087 -1.682 -1.729 1.087 -1.682 -1.729 -0.010 0.005 0.004 0.000
H15 -2.220 2.040 2.951 -2.220 2.040 2.951 -0.066 -0.039 0.036 0.000
H16 -2.587 0.439 3.796 -2.587 0.439 3.796 -0.009 -0.002 0.003 0.000
H17 -0.378 -0.396 3.280 -0.378 -0.396 3.280 -0.055 -0.038 0.040 0.000
H18 1.319 1.341 2.779 1.319 1.341 2.779 -0.053 0.158 -0.031 0.000
H19 1.672 3.031 0.212 1.672 3.031 0.212 -0.274 -0.128 0.138 0.000
H20 1.286 4.651 0.831 1.286 4.651 0.831 -0.105 -0.043 0.062 0.000
H21 2.276 3.553 1.808 2.276 3.553 1.808 -0.258 -0.136 0.180 0.000
H22 -1.334 1.137 0.232 -1.334 1.137 0.232 0.000 0.003 0.004 0.000
H23 -2.015 -0.203 -1.556 -2.015 -0.203 -1.556 -0.003 0.003 -0.005 0.000
H24 -2.068 -2.236 -2.776 -2.068 -2.236 -2.776 -0.019 0.001 -0.002 0.000
H25 -0.888 -4.103 -3.880 -0.888 -4.103 -3.880 -0.001 -0.002 0.001 0.000
H26 2.721 -2.938 -2.316 2.721 -2.938 -2.316 -0.010 0.003 -0.003 0.000
H27 1.726 -1.023 -1.161 1.726 -1.023 -1.161 -0.003 -0.003 0.000 0.000

Sum of the work: 0.307 eV. Energy above the relaxed shape: 0.340 eV

# CO/C(=C\S)C1CC1

atom x y z x0 y0 z0 Fx Fy Fz work
C1 0.964 -1.874 0.578 0.964 -1.874 0.578 3.465 -2.416 3.315 0.000
O2 0.168 -2.008 -0.429 0.040 -1.619 -0.470 -5.370 6.347 -4.663 1.674
C3 -0.389 -0.322 -0.606 -0.389 -0.322 -0.606 -0.182 -1.903 -0.602 0.000
C4 -0.635 0.137 -1.839 -0.635 0.137 -1.839 0.386 -1.129 0.233 0.000
S5 -0.351 -0.731 -3.331 -0.351 -0.731 -3.331 -0.073 0.082 -0.043 0.000
C6 -0.646 0.447 0.634 -0.646 0.447 0.634 0.289 -1.074 0.122 0.000
C7 -0.700 1.945 0.612 -0.700 1.945 0.612 0.173 0.103 -0.125 0.000
C8 0.458 1.258 1.273 0.458 1.258 1.273 -0.037 0.088 0.016 0.000
H9 0.538 -1.656 1.556 0.538 -1.656 1.556 -0.262 0.167 0.093 0.000
H10 1.876 -1.289 0.445 1.876 -1.289 0.445 0.040 0.265 -0.184 0.000
H11 1.200 -2.932 0.515 1.200 -2.932 0.515 1.566 -0.606 1.735 0.000
H12 -1.076 1.113 -1.968 -1.076 1.113 -1.968 0.081 0.116 0.035 0.000
H13 0.067 -1.860 -2.750 0.067 -1.860 -2.750 0.022 -0.008 0.068 0.000
H14 -1.321 -0.040 1.326 -1.321 -0.040 1.326 -0.011 0.033 0.019 0.000
H15 -0.509 2.446 -0.324 -0.509 2.446 -0.324 0.004 0.023 0.008 0.000
H16 -1.436 2.420 1.242 -1.436 2.420 1.242 -0.055 -0.051 -0.017 0.000
H17 0.517 1.268 2.350 0.517 1.268 2.350 -0.009 -0.011 -0.001 0.000
H18 1.405 1.287 0.755 1.405 1.287 0.755 -0.028 -0.025 -0.007 0.000

Sum of the work: 1.674 eV. Energy above the relaxed shape: 2.238 eV